Geometry (computed, isolated molecules, Å, at the energy minimum):

28
C11H13NO3
H -2.976 2.387 -2.664
C -1.484 0.388 1.394
C -1.243 0.414 -1.009
C 4.700 -0.948 1.713
H -0.655 0.204 -1.887
O 2.430 -0.885 2.411
H 4.921 -0.843 2.770
C 2.772 -1.357 0.085
H 2.610 -2.439 0.055
O 1.421 -0.482 -1.658
H -3.332 1.138 2.160
C -2.751 0.938 1.271
H 5.087 -0.088 1.164
C -3.271 1.236 0.017
C -3.054 1.314 -2.487
H 3.565 -1.141 -0.627
N 0.542 -0.454 0.457
C 3.217 -1.036 1.498
H -4.258 1.662 -0.085
H 0.816 -0.631 1.416
C 1.506 -0.702 -0.463
C -2.513 0.974 -1.122
O -4.434 1.014 -2.631
H -1.079 0.158 2.371
H -2.459 0.809 -3.252
C -0.723 0.124 0.254
H 5.191 -1.832 1.307
H -4.548 0.078 -2.457
SMILES: CC(=O)CC(=O)Nc1cccc(CO)c1

20
C5H10F2N2O
N -0.334 -1.054 2.011
H 0.432 -1.716 1.984
H -1.152 -1.557 2.326
H -0.409 1.513 -1.226
C 0.420 0.804 -1.187
H 0.914 -0.896 -2.203
N 0.101 -0.305 -2.077
H 0.948 1.227 2.237
C 0.619 0.346 0.264
H 1.526 -0.264 0.331
C 0.802 1.516 1.200
C -0.977 -1.085 -1.548
F 1.875 2.259 0.805
H -1.152 -1.956 -2.172
H -1.468 0.081 0.722
H 1.306 1.318 -1.550
F -0.285 2.338 1.146
O -0.735 -1.585 -0.235
C -0.555 -0.526 0.702
H -1.875 -0.458 -1.530
SMILES: N[C@@H]1OCNC[C@H]1C(F)F